Geometry, computed (gas phase, Å, at the energy minimum):

41
C11H23F2N3O2
H 0.2380 -2.0978 2.4870
H -1.8953 -2.2316 1.0459
H 2.2665 -0.1594 -2.1484
H -0.3252 -1.1739 -0.9029
H -1.0112 2.6268 0.4470
H 0.5668 1.2507 3.3692
H -2.0576 -0.1896 -0.1376
N 0.8481 2.7004 1.5315
C 0.2923 -0.3597 -1.2919
H -2.4488 0.5665 1.3908
F 3.5249 -2.1290 -0.8087
C 0.4383 -0.1494 1.9527
N 0.0946 0.3522 3.2922
N -0.0481 -1.4897 1.7304
H -1.6874 1.5527 -1.6071
H 1.4437 2.5373 0.7289
H -1.9808 1.3264 -3.3307
H -1.0792 2.2298 2.1684
C -0.3089 0.1911 -2.5958
H 0.5953 -1.2079 -4.0211
C -1.5064 -1.3844 1.6101
C -0.4738 2.1381 1.2672
C -1.6832 0.8210 -2.4120
H -2.0056 -1.3605 2.5814
H 0.1553 -0.7106 4.8654
H -0.9185 -0.4920 -4.5508
H 0.7900 3.7004 1.6639
H 1.5136 -0.0925 1.7944
H -0.9324 -1.7528 -3.3233
H 1.9593 -1.8067 0.3861
F 3.1353 -0.2126 0.1536
H -2.4394 0.0620 -2.2010
C -0.3847 -0.8790 -3.6835
O 0.8235 -0.4870 4.2151
C 1.6934 -0.8991 -1.5855
H 1.5990 -1.7896 -2.2050
C 2.5207 -1.2988 -0.3944
H 0.3765 0.9791 -2.9238
O 0.3656 0.6997 -0.3421
C -1.7103 -0.0476 0.8786
C -0.3440 0.6671 0.9056
SMILES: CC(C)[C@@H](CC(F)F)O[C@@]1(CN)CCN[C@@H]1NO